Distorted molecules: calculated positions (Å) and forces (eV/Å, ±0.009); atoms in the order of the SMILES, hydrogens last

C=CCOCF:

Energy above the relaxed shape: 0.156 eV

C1: at (1.237, 1.048, -1.507); force (-0.007, -0.015, 0.005)
C2: at (0.669, -0.151, -1.424); force (0.005, 0.015, 0.013)
C3: at (-0.107, -0.649, -0.252); force (-0.003, 0.002, -0.015)
O4: at (-0.126, 0.331, 0.775); force (-0.200, -0.087, 0.067)
C5: at (-0.997, 0.034, 1.786); force (-1.965, -0.625, -0.845)
F6: at (-0.557, -1.058, 2.516); force (-0.091, 0.090, -0.103)
H7: at (1.166, 1.755, -0.695); force (0.002, 0.007, 0.001)
H8: at (1.785, 1.337, -2.391); force (0.010, 0.005, -0.009)
H9: at (0.752, -0.855, -2.244); force (0.003, -0.003, -0.009)
H10: at (0.334, -1.573, 0.127); force (0.007, -0.015, 0.006)
H11: at (-1.138, -0.877, -0.554); force (0.017, 0.016, 0.017)
H12: at (-1.030, 0.888, 2.455); force (-0.086, -0.023, -0.027)
H13: at (-2.086, -0.259, 1.369); force (2.309, 0.634, 0.898)

Bond to hydrogen, length, relaxed length, force on H away from its neighbour:
C1–H7 1.079 1.079 0.005
C1–H8 1.079 1.079 0.014
C2–H9 1.084 1.084 0.009
C3–H10 1.092 1.092 0.018
C3–H11 1.098 1.098 -0.024
C5–H12 1.085 1.085 -0.032
C5–H13 1.202 1.094 -2.557

C/N=C(/COC)CC1CC1:

Energy above the relaxed shape: 1.028 eV

C1: at (-1.513, -2.014, -1.571); force (0.295, -0.038, -0.193)
N2: at (-0.633, -2.038, -0.410); force (-0.404, -0.099, -0.259)
C3: at (-0.191, -0.936, 0.053); force (-1.796, -0.216, -0.053)
C4: at (0.592, -1.071, 1.274); force (7.082, 2.489, -2.986)
O5: at (0.534, -0.089, 2.229); force (-1.477, -0.258, 0.825)
C6: at (-0.660, -0.393, 2.917); force (-0.446, 0.624, 0.951)
C7: at (-0.497, 0.451, -0.455); force (0.201, 0.029, -0.003)
C8: at (0.628, 0.989, -1.309); force (0.022, 0.028, -0.042)
C9: at (1.789, 1.670, -0.640); force (-0.008, 0.000, -0.034)
C10: at (0.799, 2.475, -1.438); force (0.007, 0.012, -0.029)
H11: at (-1.218, -1.284, -2.326); force (-0.028, 0.000, -0.053)
H12: at (-1.511, -3.000, -2.025); force (-0.016, -0.002, -0.028)
H13: at (-2.536, -1.792, -1.261); force (0.040, 0.002, 0.056)
H14: at (0.780, -2.049, 1.582); force (-0.595, -1.671, 0.938)
H15: at (1.792, -0.792, 0.833); force (-2.794, -0.936, 0.725)
H16: at (-0.771, 0.341, 3.709); force (-0.124, -0.002, 0.094)
H17: at (-0.616, -1.395, 3.352); force (0.021, 0.051, -0.007)
H18: at (-1.530, -0.343, 2.255); force (0.031, 0.024, 0.004)
H19: at (-0.615, 1.110, 0.408); force (-0.004, 0.007, 0.003)
H20: at (-1.435, 0.460, -1.009); force (0.019, -0.044, 0.012)
H21: at (0.859, 0.403, -2.189); force (-0.009, 0.006, 0.031)
H22: at (1.752, 1.755, 0.436); force (0.005, -0.007, 0.022)
H23: at (2.774, 1.529, -1.057); force (-0.005, -0.015, 0.008)
H24: at (1.117, 2.869, -2.391); force (-0.004, 0.003, 0.008)
H25: at (0.108, 3.100, -0.893); force (-0.013, 0.012, 0.009)

Bond to hydrogen, length, relaxed length, force on H away from its neighbour:
C1–H11 1.091 1.091 0.029
C1–H12 1.086 1.086 0.013
C1–H13 1.092 1.092 -0.021
C4–H14 1.042 1.093 1.738
C4–H15 1.309 1.089 -3.006
C6–H16 1.086 1.086 0.080
C6–H17 1.093 1.093 -0.049
C6–H18 1.094 1.094 -0.026
C7–H19 1.092 1.092 0.007
C7–H20 1.089 1.089 -0.023
C8–H21 1.082 1.082 -0.030
C9–H22 1.080 1.080 0.021
C9–H23 1.079 1.079 -0.006
C10–H24 1.079 1.079 -0.007
C10–H25 1.079 1.079 0.020

N#Cc1ccc(CC(=O)/N=C\Br)cc1:

Energy above the relaxed shape: 7.397 eV

N1: at (-2.242, 4.182, -1.067); force (-3.081, 14.703, -3.236)
C2: at (-2.087, 3.163, -0.809); force (4.994, -16.117, 2.063)
C3: at (-1.416, 1.842, -0.710); force (-1.406, -2.563, 5.953)
C4: at (-0.776, 0.946, -1.586); force (-5.672, 17.475, -6.222)
C5: at (-0.327, -0.156, -1.432); force (4.421, -10.720, 3.849)
C6: at (-0.372, -0.728, -0.162); force (-2.681, -2.823, 0.525)
C7: at (0.157, -2.371, 0.031); force (-0.736, 7.083, 2.733)
C8: at (1.675, -1.937, 0.264); force (-7.343, -6.440, -6.200)
O9: at (2.396, -2.488, -0.459); force (5.009, -2.415, -4.947)
N10: at (2.057, -1.380, 1.243); force (1.371, 5.698, 12.814)
C11: at (2.241, -0.260, 1.816); force (1.451, -2.286, 0.010)
Br12: at (2.628, 0.932, 0.503); force (0.379, 3.123, -0.726)
C13: at (-1.244, -0.100, 0.813); force (4.040, -1.996, -0.348)
C14: at (-1.553, 1.192, 0.700); force (-0.789, 3.839, -4.820)
H15: at (-0.679, 1.622, -2.620); force (-0.023, -2.491, 1.962)
H16: at (0.143, -0.634, -2.206); force (1.241, -1.293, -1.658)
H17: at (-0.129, -2.744, -0.916); force (0.439, -1.164, -0.529)
H18: at (-0.401, -2.603, 0.964); force (0.536, -0.622, -0.923)
H19: at (2.595, -0.091, 2.916); force (-1.008, -0.388, -2.167)
H20: at (-1.127, -0.519, 1.776); force (-0.717, -0.611, 1.059)
H21: at (-1.953, 1.839, 1.439); force (-0.426, 0.008, 0.808)

Bond to hydrogen, length, relaxed length, force on H away from its neighbour:
C4–H15 1.239 1.080 -2.998
C5–H16 1.024 1.082 2.427
C7–H17 1.057 1.087 0.766
C7–H18 1.112 1.090 -0.914
C11–H19 1.168 1.081 -2.403
C13–H20 1.057 1.082 1.128
C14–H21 1.061 1.080 0.729